# Bond lengths and angles (calculated, gas phase, atoms numbered as in the SMILES, hydrogens last)

## C[C@@H]1C[C@@H](C(=O)O[C@@H]2CCO[C@@H]2C)C[C@H]2CCC[C@H]2C1

bond	length (Å)
C1-C2	1.525
C2-C3	1.529
C3-C4	1.536
C4-C5	1.511
C5=O6	1.205
C5-O7	1.349
O7-C8	1.438
C8-C9	1.516
C9-C10	1.524
C10-O11	1.428
O11-C12	1.431
C12-C13	1.509
C4-C14	1.527
C14-C15	1.525
C15-C16	1.545
C16-C17	1.525
C17-C18	1.523
C18-C19	1.534
C19-C20	1.524
C20-C2	1.534
C12-C8	1.525
C19-C15	1.559

angle	value (degrees)
C1-C2-C3	112.2
C1-C2-C20	112.7
C3-C2-C20	113.2
C2-C3-C4	116.3
C3-C4-C5	106.9
C3-C4-C14	114.1
C5-C4-C14	110.2
C4-C5-O6	125.4
C4-C5-O7	110.9
O6-C5-O7	123.7
C5-O7-C8	116.5
O7-C8-C9	107.0
O7-C8-C12	111.1
C9-C8-C12	101.6

## C[C@@H]1C[C@@H](C(=O)O[C@@H]2CCO[C@H]2C)C[C@@H]2CCC[C@@H]2C1

bond	length (Å)
C1-C2	1.526
C2-C3	1.528
C3-C4	1.526
C4-C5	1.513
C5=O6	1.207
C5-O7	1.347
O7-C8	1.441
C8-C9	1.518
C9-C10	1.519
C10-O11	1.419
O11-C12	1.432
C12-C13	1.510
C4-C14	1.536
C14-C15	1.524
C15-C16	1.540
C16-C17	1.524
C17-C18	1.524
C18-C19	1.536
C19-C20	1.523
C20-C2	1.531
C12-C8	1.540
C19-C15	1.561

angle	value (degrees)
C1-C2-C3	108.4
C1-C2-C20	110.1
C3-C2-C20	113.0
C2-C3-C4	118.0
C3-C4-C5	111.7
C3-C4-C14	115.2
C5-C4-C14	111.4
C4-C5-O6	126.1
C4-C5-O7	111.1
O6-C5-O7	122.8
C5-O7-C8	115.4
O7-C8-C9	106.3
O7-C8-C12	111.5
C9-C8-C12	103.6

## C[C@@H]1C[C@@H](C(=O)O[C@@H]2CCO[C@H]2C)C[C@@H]2CCC[C@H]2C1

bond	length (Å)
C1-C2	1.524
C2-C3	1.535
C3-C4	1.537
C4-C5	1.517
C5=O6	1.207
C5-O7	1.346
O7-C8	1.441
C8-C9	1.519
C9-C10	1.520
C10-O11	1.418
O11-C12	1.429
C12-C13	1.509
C4-C14	1.527
C14-C15	1.526
C15-C16	1.551
C16-C17	1.535
C17-C18	1.524
C18-C19	1.528
C19-C20	1.523
C20-C2	1.533
C12-C8	1.543
C19-C15	1.543

angle	value (degrees)
C1-C2-C3	110.5
C1-C2-C20	109.9
C3-C2-C20	113.5
C2-C3-C4	114.3
C3-C4-C5	110.5
C3-C4-C14	116.0
C5-C4-C14	110.4
C4-C5-O6	125.7
C4-C5-O7	111.5
O6-C5-O7	122.7
C5-O7-C8	115.2
O7-C8-C9	106.8
O7-C8-C12	111.2
C9-C8-C12	104.0

## CN[C@@](F)(C=O)[C@H](Oc1nnns1)N(C)C

bond	length (Å)
C1-N2	1.465
N2-C3	1.410
C3-F4	1.413
C3-C5	1.533
C5=O6	1.200
C3-C7	1.529
C7-O8	1.493
O8-C9	1.318
C9:N10	1.308
N10:N11	1.354
N11:N12	1.274
N12:S13	1.695
C7-N14	1.404
N14-C15	1.458
N14-C16	1.458
S13:C9	1.710

angle	value (degrees)
C1-N2-C3	118.9
N2-C3-F4	112.3
N2-C3-C5	106.8
N2-C3-C7	113.8
F4-C3-C5	103.8
F4-C3-C7	109.9
C5-C3-C7	109.8
C3-C5-O6	124.5
C3-C7-O8	103.1
C3-C7-N14	117.1
O8-C7-N14	112.7
C7-O8-C9	117.0
O8-C9-N10	126.4
O8-C9-S13	121.3

## N/C=C(/c1ccc(C(F)(F)F)cc1)C1CC1

bond	length (Å)
N1-C2	1.381
C2=C3	1.349
C3-C4	1.472
C4:C5	1.400
C5:C6	1.388
C6:C7	1.389
C7-C8	1.496
C8-F9	1.338
C8-F10	1.344
C8-F11	1.340
C7:C12	1.392
C12:C13	1.385
C3-C14	1.490
C14-C15	1.515
C15-C16	1.500
C13:C4	1.402
C16-C14	1.501

angle	value (degrees)
N1-C2-C3	124.6
C2-C3-C4	120.7
C2-C3-C14	119.4
C4-C3-C14	119.7
C3-C4-C5	120.3
C3-C4-C13	122.0
C5-C4-C13	117.7
C4-C5-C6	121.3
C5-C6-C7	119.9
C6-C7-C8	120.4
C6-C7-C12	119.8
C8-C7-C12	119.7
C7-C8-F9	112.2
C7-C8-F10	111.9

## N/C=C(\c1ccc(C(F)(F)F)cc1)C1CC1

bond	length (Å)
N1-C2	1.389
C2=C3	1.348
C3-C4	1.474
C4:C5	1.400
C5:C6	1.390
C6:C7	1.388
C7-C8	1.497
C8-F9	1.340
C8-F10	1.343
C8-F11	1.337
C7:C12	1.392
C12:C13	1.385
C3-C14	1.493
C14-C15	1.504
C15-C16	1.504
C13:C4	1.402
C16-C14	1.503

angle	value (degrees)
N1-C2-C3	128.0
C2-C3-C4	123.3
C2-C3-C14	119.0
C4-C3-C14	117.6
C3-C4-C5	121.9
C3-C4-C13	120.2
C5-C4-C13	117.8
C4-C5-C6	121.2
C5-C6-C7	119.8
C6-C7-C8	120.6
C6-C7-C12	119.9
C8-C7-C12	119.4
C7-C8-F9	111.8
C7-C8-F10	111.8